Electron affinities of radicals, calculated (gas phase, 298.15 K, ±0.03 eV):

radical,anion,electron affinity (eV)
[O]CC1CCC=C1c1ccc(F)cc1,[O-]CC1CCC=C1c1ccc(F)cc1,2.312